Reaction energies (computed, isolated molecules, 298.15 K, from a machine-learned potential, ±0.03 eV):

| reaction | type | ΔH (eV) | Gibbs energy of reaction (eV) |
| --- | --- | --- | --- |
| CSCCC(C)C(N)=O + hydrogen peroxide (OO) -> CC(CCS(C)=O)C(N)=O + water (O) | oxidation of the sulfur atom with hydrogen peroxide | -2.286 | -2.208 |
| CSCCC(C)C(N)=O + chlorine (ClCl) -> CSCC(Cl)C(C)C(N)=O + hydrogen chloride (Cl) | chlorination of a saturated carbon | -1.278 | -1.255 |
| CSCCC(C)C(N)=O + water (O) -> CSCCC(C)C(=O)O + ammonia (N) | hydrolysis of the C(=O)-N bond | 0.080 | 0.102 |
| CSCCC(C)C(N)=O + chlorine (ClCl) -> CC(CCSCCl)C(N)=O + hydrogen chloride (Cl) | chlorination of a saturated carbon | -1.198 | -1.160 |
| CSCCC(C)C(N)=O + methane (C) -> acetamide (CC(N)=O) + CCCCSC | exchange of groups with methane | 0.266 | 0.069 |
| CSCCC(C)C(N)=O + methane (C) -> CSCCC(C)C + formamide (NC=O) | exchange of groups with methane | 0.453 | 0.332 |
| C=CC(C(=O)O)S(C)=O + bromine (BrBr) -> CS(=O)C(C(=O)O)C(Br)CBr | addition of bromine to the C=C bond | -1.099 | -0.575 |
| C=CC(C(=O)O)S(C)=O + chlorine (ClCl) -> C=CC(C(=O)O)S(=O)CCl + hydrogen chloride (Cl) | chlorination of a saturated carbon | -0.948 | -0.907 |
| C=CC(C(=O)O)S(C)=O -> C=CCS(C)=O + carbon dioxide (O=C=O) | loss of carbon dioxide | -0.256 | -0.749 |
| C=CC(C(=O)O)S(C)=O + water (O) -> CC(O)C(C(=O)O)S(C)=O | addition of water to the C=C bond | -0.497 | -0.011 |
| C=CC(C(=O)O)S(C)=O + chlorine (ClCl) -> C=CC(Cl)(C(=O)O)S(C)=O + hydrogen chloride (Cl) | chlorination of a saturated carbon | -0.964 | -0.922 |
| C=CC(C(=O)O)S(C)=O + 1,3-butadiene (C=CC=C) -> CS(=O)C(C(=O)O)C1CC=CCC1 | Diels-Alder reaction with 1,3-butadiene | -1.587 | -0.968 |
| C=CC(C(=O)O)S(C)=O + methylamine (CN) -> C=CC(C(=O)NC)S(C)=O + water (O) | condensation of the acid with methylamine | -0.415 | -0.397 |
| C=CC(C(=O)O)S(C)=O + methanol (CO) -> C=CC(C(=O)OC)S(C)=O + water (O) | esterification with methanol | -0.140 | -0.105 |